Conformers of CN(C1C[C@H]2CCC[C@@H]2C1)[C@@H]1C[C@@H]2CCN[C@@H]21, calculated (isolated molecules, atoms numbered as in the SMILES, hydrogens last, from a machine-learned potential, ±0.1 kcal/mol)

conformer: shape, ΔE (kcal/mol)
1: C1-N2-C3-C4 52°; C1-N2-C11-C12 175°, 0.00
2: C1-N2-C3-C4 -71°; C1-N2-C11-C12 171°, 0.87
3: C1-N2-C3-C4 63°; C1-N2-C11-C12 -64°, 0.96
4: C1-N2-C3-C4 177°; C1-N2-C11-C12 -49°, 1.25
5: C1-N2-C3-C4 174°; C1-N2-C11-C12 163°, 2.17